Conformers, computed (isolated molecules, atoms numbered as in the SMILES, hydrogens last, from a machine-learned potential, ±0.4 kJ/mol):

CC[C@@H](OC(C)=O)[N+](=O)[O-]:

conformer,shape,relative energy (kJ/mol)
1,C1-C2-C3-O4 -60°; C2-C3-O4-C5 -168°; C3-O4-C5-C6 -175°; C2-C3-N8-O9 -111°,0.00
2,C1-C2-C3-O4 66°; C2-C3-O4-C5 -169°; C3-O4-C5-C6 -176°; C2-C3-N8-O9 -106°,0.70
3,C1-C2-C3-O4 178°; C2-C3-O4-C5 -174°; C3-O4-C5-C6 -178°; C2-C3-N8-O9 88°,3.69
4,C1-C2-C3-O4 -176°; C2-C3-O4-C5 -90°; C3-O4-C5-C6 -178°; C2-C3-N8-O9 114°,12.93
5,C1-C2-C3-O4 48°; C2-C3-O4-C5 61°; C3-O4-C5-C6 175°; C2-C3-N8-O9 44°,16.77

CCc1cc(C(N)=O)n[nH]1:

conformer,shape,relative energy (kJ/mol)
1,C1-C2-C3-C4 90°; C4-C5-C6-N7 180°; C5-C6-N7-H17 0°,0.00
2,C1-C2-C3-C4 95°; C4-C5-C6-N7 -19°; C5-C6-N7-H17 -23°,25.78

C=Cc1cc(C(N)=O)cc(S(C)(=O)=O)c1C(C)(C)C:

conformer,shape,relative energy (kJ/mol)
1,C1-C2-C3-C4 38°; C4-C5-C6-N7 160°; C5-C6-N7-H24 -172°; C9-C10-S11-C12 -90°; C10-C15-C16-C17 95°,0.00
2,C1-C2-C3-C4 37°; C4-C5-C6-N7 7°; C5-C6-N7-H24 173°; C9-C10-S11-C12 27°; C10-C15-C16-C17 99°,4.05
3,C1-C2-C3-C4 -91°; C4-C5-C6-N7 -18°; C5-C6-N7-H24 -19°; C9-C10-S11-C12 29°; C10-C15-C16-C17 -28°,8.08
4,C1-C2-C3-C4 35°; C4-C5-C6-N7 160°; C5-C6-N7-H24 -24°; C9-C10-S11-C12 30°; C10-C15-C16-C17 99°,9.20
5,C1-C2-C3-C4 -100°; C4-C5-C6-N7 -162°; C5-C6-N7-H24 172°; C9-C10-S11-C12 40°; C10-C15-C16-C17 96°,11.07

C=CCO[C@@H](F)C=C:

conformer,shape,relative energy (kJ/mol)
1,C1-C2-C3-O4 -122°; C2-C3-O4-C5 74°; C3-O4-C5-F6 71°; O4-C5-C7-C8 130°,0.00
2,C1-C2-C3-O4 -2°; C2-C3-O4-C5 168°; C3-O4-C5-F6 66°; O4-C5-C7-C8 126°,1.60
3,C1-C2-C3-O4 5°; C2-C3-O4-C5 84°; C3-O4-C5-F6 75°; O4-C5-C7-C8 11°,2.18
4,C1-C2-C3-O4 -125°; C2-C3-O4-C5 179°; C3-O4-C5-F6 67°; O4-C5-C7-C8 126°,2.77
5,C1-C2-C3-O4 121°; C2-C3-O4-C5 87°; C3-O4-C5-F6 71°; O4-C5-C7-C8 129°,7.13

CS(=O)(=O)N1CCC(N)CC1:

conformer,shape,relative energy (kJ/mol)
1,C1-S2-N5-C6 -70°; C7-C8-N9-H20 -61°; S2 on N5 equatorial; N9 on C8 axial,0.00
2,C1-S2-N5-C6 71°; C7-C8-N9-H20 60°; S2 on N5 equatorial; N9 on C8 equatorial,1.32
3,C1-S2-N5-C6 -79°; C7-C8-N9-H20 -61°; S2 on N5 axial; N9 on C8 equatorial,6.13
4,C1-S2-N5-C6 -142°; C7-C8-N9-H20 -61°; S2 on N5 equatorial; N9 on C8 equatorial,6.76
5,C1-S2-N5-C6 -69°; C7-C8-N9-H20 -175°; S2 on N5 equatorial; N9 on C8 axial,7.49

COC(=O)CS(=O)(=O)c1cccnc1:

conformer,shape,relative energy (kJ/mol)
1,C1-O2-C3-O4 -2°; O2-C3-C5-S6 -107°; C3-C5-S6-O7 173°; C5-S6-C9-C10 91°,0.00
2,C1-O2-C3-O4 2°; O2-C3-C5-S6 104°; C3-C5-S6-O7 -177°; C5-S6-C9-C10 89°,1.40
3,C1-O2-C3-O4 2°; O2-C3-C5-S6 106°; C3-C5-S6-O7 -175°; C5-S6-C9-C10 89°,1.41